Conformers (computed, gas phase, atoms numbered as in the SMILES, hydrogens last, from a machine-learned potential, ±0.1 kcal/mol)

COc1cnc(S(N)(=O)=O)nc1:

conformer: shape | energy above the lowest (kcal/mol)
- 1: C1-O2-C3-C4 1°; N5-C6-S7-N8 168°; C6-S7-N8-H17 -68° | 0.00
- 2: C1-O2-C3-C4 179°; N5-C6-S7-N8 170°; C6-S7-N8-H17 60° | 0.07
- 3: C1-O2-C3-C4 -179°; N5-C6-S7-N8 -53°; C6-S7-N8-H17 100° | 1.20
- 4: C1-O2-C3-C4 -180°; N5-C6-S7-N8 180°; C6-S7-N8-H17 112° | 2.18
- 5: C1-O2-C3-C4 0°; N5-C6-S7-N8 -180°; C6-S7-N8-H17 112° | 2.22

COc1cnc(S)c(C#Cc2c(N)nn(C=O)c2N)n1:

- 1: C1-O2-C3-C4 180°; N5-C6-S7-H25 0°; C11-C12-N13-H26 28°; N14-N15-C16-O17 -179°; N15-C18-N19-H29 -10°; hydrogen bond N19-H···O17 2.09 Å | 0.00
- 2: C1-O2-C3-C4 180°; N5-C6-S7-H25 -3°; C11-C12-N13-H26 -26°; N14-N15-C16-O17 178°; N15-C18-N19-H29 167°; hydrogen bond N19-H···O17 2.08 Å | 0.16
- 3: C1-O2-C3-C4 -179°; N5-C6-S7-H25 -167°; C11-C12-N13-H26 163°; N14-N15-C16-O17 -178°; N15-C18-N19-H29 -161°; hydrogen bond N19-H···O17 2.08 Å | 1.27

COc1cnc(SC)c(O[C@@H](CN)n2nnc([C@@H](O)[N+](=O)[O-])n2)n1:

- 1: C1-O2-C3-C4 -178°; N5-C6-S7-C8 -1°; C6-C9-O10-C11 180°; C9-O10-C11-C12 170°; O10-C11-C12-N13 53° | 0.00
- 2: C1-O2-C3-C4 -175°; N5-C6-S7-C8 -1°; C6-C9-O10-C11 -171°; C9-O10-C11-C12 167°; O10-C11-C12-N13 -65° | 0.39
- 3: C1-O2-C3-C4 -176°; N5-C6-S7-C8 7°; C6-C9-O10-C11 134°; C9-O10-C11-C12 179°; O10-C11-C12-N13 51° | 1.59
- 4: C1-O2-C3-C4 180°; N5-C6-S7-C8 0°; C6-C9-O10-C11 178°; C9-O10-C11-C12 91°; O10-C11-C12-N13 179° | 3.10
- 5: C1-O2-C3-C4 -1°; N5-C6-S7-C8 0°; C6-C9-O10-C11 177°; C9-O10-C11-C12 88°; O10-C11-C12-N13 174° | 3.17

COc1cnc(SC)c(O[C@@H](CN)n2nnc([C@H](O)[N+](=O)[O-])n2)n1:

- 1: C1-O2-C3-C4 -172°; N5-C6-S7-C8 -1°; C6-C9-O10-C11 -170°; C9-O10-C11-C12 172°; O10-C11-C12-N13 -64° | 0.00
- 2: C1-O2-C3-C4 -180°; N5-C6-S7-C8 6°; C6-C9-O10-C11 117°; C9-O10-C11-C12 166°; O10-C11-C12-N13 -68° | 0.79
- 3: C1-O2-C3-C4 -179°; N5-C6-S7-C8 0°; C6-C9-O10-C11 179°; C9-O10-C11-C12 91°; O10-C11-C12-N13 176° | 2.30
- 4: C1-O2-C3-C4 -180°; N5-C6-S7-C8 -1°; C6-C9-O10-C11 179°; C9-O10-C11-C12 88°; O10-C11-C12-N13 46° | 2.60
- 5: C1-O2-C3-C4 -179°; N5-C6-S7-C8 119°; C6-C9-O10-C11 167°; C9-O10-C11-C12 168°; O10-C11-C12-N13 176° | 3.39